# Enthalpies of homolysis, computed (isolated molecules, 298.15 K, some bonds left out, from a machine-learned potential, ±0.5 kcal/mol)

## C=CC(O)C(N)=O

{"bond": "N-H", "radicals_formed": "C=CC(O)C([NH])=O + hydrogen atom ([H])", "enthalpy_of_homolysis_kcal_per_mol": 114.3}
{"bond": "C-H", "radicals_formed": "[CH]=CC(O)C(N)=O + hydrogen atom ([H])", "enthalpy_of_homolysis_kcal_per_mol": 111.3}
{"bond": "C-H", "radicals_formed": "C=[C]C(O)C(N)=O + hydrogen atom ([H])", "enthalpy_of_homolysis_kcal_per_mol": 109.8}
{"bond": "O-H", "radicals_formed": "C=CC([O])C(N)=O + hydrogen atom ([H])", "enthalpy_of_homolysis_kcal_per_mol": 106.9}
{"bond": "C-C", "radicals_formed": "vinyl radical ([CH]=C) + NC(=O)[CH]O", "enthalpy_of_homolysis_kcal_per_mol": 87.0}
{"bond": "C-O", "radicals_formed": "C=C[CH]C(N)=O + hydroxyl radical ([OH])", "enthalpy_of_homolysis_kcal_per_mol": 79.5}
{"bond": "C-H", "radicals_formed": "C=C[C](O)C(N)=O + hydrogen atom ([H])", "enthalpy_of_homolysis_kcal_per_mol": 74.2}
{"bond": "C-C", "radicals_formed": "C=C[CH]O + N[C]=O", "enthalpy_of_homolysis_kcal_per_mol": 70.2}

## CC(C)CC=CC(=O)CCc1ccccc1

{"bond": "C-H", "radicals_formed": "CC(C)CC=CC(=O)CCc1cc[c]cc1 + hydrogen atom ([H])", "enthalpy_of_homolysis_kcal_per_mol": 112.8}
{"bond": "C-H", "radicals_formed": "CC(C)CC=CC(=O)CCc1c[c]ccc1 + hydrogen atom ([H])", "enthalpy_of_homolysis_kcal_per_mol": 112.4}
{"bond": "C-H", "radicals_formed": "CC(C)CC=CC(=O)CCc1[c]cccc1 + hydrogen atom ([H])", "enthalpy_of_homolysis_kcal_per_mol": 112.3}
{"bond": "C-H", "radicals_formed": "CC(C)CC=[C]C(=O)CCc1ccccc1 + hydrogen atom ([H])", "enthalpy_of_homolysis_kcal_per_mol": 107.3}
{"bond": "C-H", "radicals_formed": "CC(C)C[C]=CC(=O)CCc1ccccc1 + hydrogen atom ([H])", "enthalpy_of_homolysis_kcal_per_mol": 105.7}
{"bond": "C-C", "radicals_formed": "[CH2]CC(=O)C=CCC(C)C + phenyl radical ([c]1ccccc1)", "enthalpy_of_homolysis_kcal_per_mol": 102.8}
{"bond": "C-C", "radicals_formed": "[CH2]C(C)C + [CH]=CC(=O)CCc1ccccc1", "enthalpy_of_homolysis_kcal_per_mol": 102.1}
{"bond": "C-H", "radicals_formed": "[CH2]C(C)CC=CC(=O)CCc1ccccc1 + hydrogen atom ([H])", "enthalpy_of_homolysis_kcal_per_mol": 101.0}
{"bond": "C-H", "radicals_formed": "C[C](C)CC=CC(=O)CCc1ccccc1 + hydrogen atom ([H])", "enthalpy_of_homolysis_kcal_per_mol": 97.1}
{"bond": "C-C", "radicals_formed": "[CH]=CCC(C)C + O=[C]CCc1ccccc1", "enthalpy_of_homolysis_kcal_per_mol": 97.0}
{"bond": "C-H", "radicals_formed": "CC(C)CC=CC(=O)[CH]Cc1ccccc1 + hydrogen atom ([H])", "enthalpy_of_homolysis_kcal_per_mol": 92.7}
{"bond": "C-H", "radicals_formed": "CC(C)CC=CC(=O)C[CH]c1ccccc1 + hydrogen atom ([H])", "enthalpy_of_homolysis_kcal_per_mol": 88.9}
{"bond": "C-C", "radicals_formed": "methyl radical ([CH3]) + C[CH]CC=CC(=O)CCc1ccccc1", "enthalpy_of_homolysis_kcal_per_mol": 87.9}
{"bond": "C-C", "radicals_formed": "CC(C)CC=C[C]=O + [CH2]Cc1ccccc1", "enthalpy_of_homolysis_kcal_per_mol": 83.9}
{"bond": "C-H", "radicals_formed": "CC(C)[CH]C=CC(=O)CCc1ccccc1 + hydrogen atom ([H])", "enthalpy_of_homolysis_kcal_per_mol": 83.5}
{"bond": "C-C", "radicals_formed": "[CH2]C(=O)C=CCC(C)C + benzyl radical ([CH2]c1ccccc1)", "enthalpy_of_homolysis_kcal_per_mol": 72.5}
{"bond": "C-C", "radicals_formed": "isopropyl radical (C[CH]C) + [CH2]C=CC(=O)CCc1ccccc1", "enthalpy_of_homolysis_kcal_per_mol": 71.2}

## NCC(O)CC(N)=O

{"bond": "N-H", "radicals_formed": "[NH]C(=O)CC(O)CN + hydrogen atom ([H])", "enthalpy_of_homolysis_kcal_per_mol": 113.6}
{"bond": "O-H", "radicals_formed": "NCC([O])CC(N)=O + hydrogen atom ([H])", "enthalpy_of_homolysis_kcal_per_mol": 107.8}
{"bond": "C-N", "radicals_formed": "NCC(O)C[C]=O + amino radical ([NH2])", "enthalpy_of_homolysis_kcal_per_mol": 100.8}
{"bond": "N-H", "radicals_formed": "[NH]CC(O)CC(N)=O + hydrogen atom ([H])", "enthalpy_of_homolysis_kcal_per_mol": 100.4}
{"bond": "C-O", "radicals_formed": "NC[CH]CC(N)=O + hydroxyl radical ([OH])", "enthalpy_of_homolysis_kcal_per_mol": 97.7}
{"bond": "C-H", "radicals_formed": "NCC(O)[CH]C(N)=O + hydrogen atom ([H])", "enthalpy_of_homolysis_kcal_per_mol": 96.6}
{"bond": "C-H", "radicals_formed": "N[CH]C(O)CC(N)=O + hydrogen atom ([H])", "enthalpy_of_homolysis_kcal_per_mol": 93.2}
{"bond": "C-H", "radicals_formed": "NC[C](O)CC(N)=O + hydrogen atom ([H])", "enthalpy_of_homolysis_kcal_per_mol": 93.0}
{"bond": "C-C", "radicals_formed": "[CH2]C(O)CN + N[C]=O", "enthalpy_of_homolysis_kcal_per_mol": 90.3}
{"bond": "C-N", "radicals_formed": "amino radical ([NH2]) + [CH2]C(O)CC(N)=O", "enthalpy_of_homolysis_kcal_per_mol": 88.4}
{"bond": "C-C", "radicals_formed": "NC[CH]O + [CH2]C(N)=O", "enthalpy_of_homolysis_kcal_per_mol": 84.8}
{"bond": "C-C", "radicals_formed": "[CH2]N + NC(=O)C[CH]O", "enthalpy_of_homolysis_kcal_per_mol": 80.5}

## O=CC(=O)CCO

{"bond": "O-H", "radicals_formed": "[O]CCC(=O)C=O + hydrogen atom ([H])", "enthalpy_of_homolysis_kcal_per_mol": 107.3}
{"bond": "C-O", "radicals_formed": "[CH2]CC(=O)C=O + hydroxyl radical ([OH])", "enthalpy_of_homolysis_kcal_per_mol": 95.3}
{"bond": "C-H", "radicals_formed": "O=CC(=O)C[CH]O + hydrogen atom ([H])", "enthalpy_of_homolysis_kcal_per_mol": 93.9}
{"bond": "C-H", "radicals_formed": "O=CC(=O)[CH]CO + hydrogen atom ([H])", "enthalpy_of_homolysis_kcal_per_mol": 91.9}
{"bond": "C-H", "radicals_formed": "O=[C]C(=O)CCO + hydrogen atom ([H])", "enthalpy_of_homolysis_kcal_per_mol": 88.4}
{"bond": "C-C", "radicals_formed": "O=[C]C=O + [CH2]CO", "enthalpy_of_homolysis_kcal_per_mol": 85.3}
{"bond": "C-C", "radicals_formed": "[CH2]C(=O)C=O + [CH2]O", "enthalpy_of_homolysis_kcal_per_mol": 81.1}
{"bond": "C-C", "radicals_formed": "formyl radical ([CH]=O) + O=[C]CCO", "enthalpy_of_homolysis_kcal_per_mol": 72.8}

## O=C(Cc1cccs1)NCC(F)(F)F

{"bond": "C-F", "radicals_formed": "O=C(Cc1cccs1)NC[C](F)F + fluorine atom ([F])", "enthalpy_of_homolysis_kcal_per_mol": 128.1}
{"bond": "C-H", "radicals_formed": "O=C(Cc1cc[c]s1)NCC(F)(F)F + hydrogen atom ([H])", "enthalpy_of_homolysis_kcal_per_mol": 117.9}
{"bond": "C-H", "radicals_formed": "O=C(Cc1c[c]cs1)NCC(F)(F)F + hydrogen atom ([H])", "enthalpy_of_homolysis_kcal_per_mol": 115.7}
{"bond": "C-H", "radicals_formed": "O=C(Cc1[c]ccs1)NCC(F)(F)F + hydrogen atom ([H])", "enthalpy_of_homolysis_kcal_per_mol": 115.7}
{"bond": "N-H", "radicals_formed": "O=C(Cc1cccs1)[N]CC(F)(F)F + hydrogen atom ([H])", "enthalpy_of_homolysis_kcal_per_mol": 109.9}
{"bond": "C-C", "radicals_formed": "[CH2]C(=O)NCC(F)(F)F + [c]1cccs1", "enthalpy_of_homolysis_kcal_per_mol": 105.4}
{"bond": "C-N", "radicals_formed": "O=[C]Cc1cccs1 + [NH]CC(F)(F)F", "enthalpy_of_homolysis_kcal_per_mol": 99.5}
{"bond": "C-N", "radicals_formed": "[NH]C(=O)Cc1cccs1 + [CH2]C(F)(F)F", "enthalpy_of_homolysis_kcal_per_mol": 98.8}
{"bond": "C-H", "radicals_formed": "O=C(Cc1cccs1)N[CH]C(F)(F)F + hydrogen atom ([H])", "enthalpy_of_homolysis_kcal_per_mol": 94.7}
{"bond": "C-C", "radicals_formed": "[CH2]NC(=O)Cc1cccs1 + F[C](F)F", "enthalpy_of_homolysis_kcal_per_mol": 92.9}
{"bond": "C-H", "radicals_formed": "O=C([CH]c1cccs1)NCC(F)(F)F + hydrogen atom ([H])", "enthalpy_of_homolysis_kcal_per_mol": 84.8}
{"bond": "C-C", "radicals_formed": "O=[C]NCC(F)(F)F + [CH2]c1cccs1", "enthalpy_of_homolysis_kcal_per_mol": 75.2}

## CP(C)C(=O)CC(=O)c1ccccc1

{"bond": "C-H", "radicals_formed": "CP(C)C(=O)CC(=O)c1c[c]ccc1 + hydrogen atom ([H])", "enthalpy_of_homolysis_kcal_per_mol": 113.4}
{"bond": "C-H", "radicals_formed": "CP(C)C(=O)CC(=O)c1[c]cccc1 + hydrogen atom ([H])", "enthalpy_of_homolysis_kcal_per_mol": 113.1}
{"bond": "C-H", "radicals_formed": "CP(C)C(=O)CC(=O)c1cc[c]cc1 + hydrogen atom ([H])", "enthalpy_of_homolysis_kcal_per_mol": 112.8}
{"bond": "C-C", "radicals_formed": "CP(C)C(=O)C[C]=O + phenyl radical ([c]1ccccc1)", "enthalpy_of_homolysis_kcal_per_mol": 100.2}
{"bond": "C-H", "radicals_formed": "[CH2]P(C)C(=O)CC(=O)c1ccccc1 + hydrogen atom ([H])", "enthalpy_of_homolysis_kcal_per_mol": 97.1}
{"bond": "C-H", "radicals_formed": "CP(C)C(=O)[CH]C(=O)c1ccccc1 + hydrogen atom ([H])", "enthalpy_of_homolysis_kcal_per_mol": 95.0}
{"bond": "C-C", "radicals_formed": "[CH2]C(=O)P(C)C + O=[C]c1ccccc1", "enthalpy_of_homolysis_kcal_per_mol": 78.2}
{"bond": "C-P", "radicals_formed": "methyl radical ([CH3]) + C[P]C(=O)CC(=O)c1ccccc1", "enthalpy_of_homolysis_kcal_per_mol": 74.3}
{"bond": "C-C", "radicals_formed": "CP(C)[C]=O + [CH2]C(=O)c1ccccc1", "enthalpy_of_homolysis_kcal_per_mol": 71.4}
{"bond": "C-P", "radicals_formed": "C[P]C + O=[C]CC(=O)c1ccccc1", "enthalpy_of_homolysis_kcal_per_mol": 66.1}